# Computed geometry (isolated molecules, Å, at the energy minimum)

## N#CCC(=S)C(F)(F)F, C4H2F3NS

Rotational constants (GHz): 1.720, 1.206, 0.879

11
N#CCC(=S)C(F)(F)F
S 0.215 0.467 -2.307
F 0.831 -2.045 0.142
F -1.149 -1.335 0.617
C -0.575 1.545 0.984
F -0.728 -2.124 -1.341
H 1.082 0.289 1.166
H 1.279 1.641 0.037
C -0.236 -1.403 -0.354
N -1.493 2.083 1.434
C 0.589 0.881 0.395
C 0.185 0.000 -0.773

## CO[C@@H]1CCC[C@@H]2CNC[C@@]21C(C)(C)C, C13H25NO

Rotational constants (GHz): 0.671, 0.668, 0.496

40
CO[C@@H]1CCC[C@@H]2CNC[C@@]21C(C)(C)C
C -1.334 -1.728 -1.147
H 1.668 -0.530 -2.332
C -1.583 1.560 1.770
H 0.609 -3.008 0.353
H -0.811 3.060 0.412
H -1.423 -2.469 -1.943
H 0.605 -1.746 -3.048
C 0.140 -1.335 -0.990
C -0.258 1.138 -0.366
C 1.811 -0.020 0.480
H -2.060 -0.339 2.697
C 0.053 2.628 -2.175
C 0.643 -0.893 -2.369
C -0.518 2.085 0.801
H 0.637 -1.081 3.356
H 0.732 0.618 2.862
H -1.963 -0.881 -1.422
H 1.986 -2.431 -0.567
H 0.727 -3.368 -1.368
H 0.835 3.007 -2.828
H 0.026 -0.102 -2.793
C 0.913 -2.604 -0.611
H 2.029 1.047 0.578
H -2.386 -0.279 0.984
H -1.740 -2.175 -0.240
H -2.560 1.975 1.516
H -0.507 -1.719 1.412
H -1.355 1.911 2.777
C -0.336 -0.645 1.449
C 0.323 -0.216 0.094
H 2.492 -0.417 -0.270
H -0.425 3.473 -1.673
H 0.429 2.236 1.319
O 0.664 1.744 -1.267
H -1.202 0.964 -0.900
C 0.751 -0.419 2.497
H -0.700 2.113 -2.781
N 1.961 -0.737 1.748
H 2.796 -0.446 2.238
C -1.669 0.030 1.746

## C#C[C@@](O)(C(C)C)[C@@H](C)n1cc([C@@H](C)CS)nn1, C13H21N3OS

Rotational constants (GHz): 0.677, 0.245, 0.205

39
C#C[C@@](O)(C(C)C)[C@@H](C)n1cc([C@@H](C)CS)nn1
H -3.414 -1.537 -1.107
C -2.622 -3.191 -2.237
H -1.877 0.801 -0.937
S -2.539 -1.778 1.640
C 1.842 1.340 0.307
H -1.727 -3.627 0.315
C 2.029 0.765 2.758
C 1.660 1.773 -2.213
O 2.922 0.468 0.022
H -2.965 -2.629 2.578
C 2.414 2.676 0.538
C -1.318 -1.364 -1.146
N 0.162 0.205 -1.088
H -3.520 -3.805 -2.165
H 0.722 -0.147 1.336
H -3.503 -3.545 0.322
C 2.839 3.786 0.731
H -0.892 1.721 1.158
N 0.811 -0.961 -1.210
H 0.202 2.774 2.067
H 2.349 1.759 3.072
H 2.207 2.705 -2.094
H 2.913 0.181 2.513
H 0.164 2.218 -0.730
H -1.750 -3.842 -2.232
C 0.909 1.450 -0.933
H -2.641 -2.662 -3.188
C 1.082 0.860 1.568
C -1.170 -0.001 -1.044
H 2.532 -0.351 -0.320
H 2.366 0.981 -2.445
H -0.564 1.389 2.846
C -2.551 -2.206 -1.074
H 3.232 4.758 0.903
H 0.956 1.876 -3.037
H 1.519 0.292 3.597
C -2.587 -2.962 0.255
N -0.080 -1.915 -1.243
C -0.113 1.740 1.919

## C#C[C@@](O)(C(C)C)[C@@H](C)n1cc([C@H](C)CS)nn1, C13H21N3OS

Rotational constants (GHz): 0.889, 0.187, 0.178

39
C#C[C@@](O)(C(C)C)[C@@H](C)n1cc([C@H](C)CS)nn1
C -0.011 1.169 -1.666
H 0.028 2.071 -4.304
H -3.457 -0.279 -1.436
H 1.079 -0.382 -2.122
N 0.573 -0.250 0.258
C -0.044 2.057 0.755
C -0.195 -0.805 1.220
H -2.283 -2.408 2.474
H 0.140 3.089 0.472
C -2.483 0.140 -1.494
H 1.230 4.265 -2.660
C -0.071 2.611 -2.215
O 0.791 0.431 -2.563
N 1.070 -2.332 0.238
C -0.634 2.613 -3.633
H -1.067 -2.065 3.714
H -1.617 2.147 -3.671
H 1.554 -4.315 2.087
C 1.299 3.282 -2.197
H -0.734 -4.040 1.410
C -1.375 0.606 -1.591
C 0.134 -2.140 1.204
H 2.014 2.688 -2.764
H -1.121 1.899 0.790
H -0.882 -0.239 1.818
C -1.437 -2.821 3.022
H 1.691 3.422 -1.190
N 1.331 -1.188 -0.332
H -0.759 3.167 -1.574
C -0.336 -3.264 2.070
H 1.667 1.365 -0.361
S 1.747 -2.789 3.920
H -1.794 -3.667 3.608
H 0.372 1.899 1.748
H 2.351 -2.079 2.960
H 0.493 -4.715 3.437
H -0.726 3.638 -3.990
C 0.612 1.123 -0.244
C 0.849 -3.903 2.803

## C#C[C@@](O)(C(C)C)[C@H](C)n1cc([C@@H](C)CS)nn1, C13H21N3OS

Rotational constants (GHz): 0.873, 0.168, 0.162

39
C#C[C@@](O)(C(C)C)[C@H](C)n1cc([C@@H](C)CS)nn1
H 3.333 0.118 0.060
H -4.466 -2.527 -3.770
H -2.921 -2.650 -1.064
H 1.566 1.770 -0.873
H 2.711 1.858 2.257
H 1.438 1.681 4.446
H 1.447 0.174 3.546
H 3.240 -0.228 1.792
H -2.619 2.005 0.741
C 2.796 -0.441 0.822
C -2.343 -3.192 -1.816
N 0.274 -0.559 -2.507
H -1.881 -0.534 -3.992
H -1.035 -2.793 -3.466
H -3.031 -3.787 -2.412
C 1.337 3.471 2.481
H 1.679 4.030 1.614
H -3.063 -0.656 -2.697
C 1.079 1.463 0.982
C 1.325 -0.062 0.819
C -0.378 1.692 0.895
C -0.308 -1.426 -0.558
H 0.267 3.641 2.602
C -1.571 1.846 0.818
C 1.629 1.983 2.326
C -0.564 -1.448 -1.909
H -0.734 -1.949 0.278
C -1.569 -2.226 -2.700
O 1.765 2.185 -0.020
S -3.609 -1.976 -4.635
C -2.488 -1.234 -3.420
H -1.669 -3.877 -1.301
H 2.901 -1.505 0.621
H 0.009 1.205 3.533
H 1.844 3.854 3.366
H 0.795 -0.576 1.618
N 0.686 -0.526 -0.410
C 1.100 1.207 3.526
N 1.029 -0.007 -1.596

## C#C[C@@](O)(C(C)C)[C@H](C)n1cc([C@H](C)CS)nn1, C13H21N3OS

Rotational constants (GHz): 0.876, 0.184, 0.176

39
C#C[C@@](O)(C(C)C)[C@H](C)n1cc([C@H](C)CS)nn1
C 1.351 0.927 4.322
H 2.191 0.921 5.016
H -0.902 -1.073 -5.544
C -2.289 -2.058 -3.105
N 0.022 0.380 -0.446
H 2.030 2.231 -0.012
C 2.298 1.179 -0.058
H 1.676 -1.596 3.101
H -2.211 -1.482 2.751
H -2.462 -2.605 -2.179
H -3.152 -0.085 -4.902
H 0.900 1.916 4.328
H 2.956 -1.081 1.993
C -2.381 0.232 -4.202
H -2.984 -2.434 -3.856
C 1.160 0.322 0.470
H 2.594 1.282 2.628
H 3.199 1.020 0.531
H -0.042 -1.577 -1.271
H -1.275 -2.274 -3.444
O 0.332 2.081 1.941
C -1.379 -0.868 2.511
C 1.837 0.555 2.925
C -1.544 -0.015 -1.874
N -1.645 1.269 -1.443
H 3.178 -0.921 3.727
H -3.500 -0.394 -2.527
H -0.275 2.243 1.202
H -2.530 1.288 -3.989
C -2.485 -0.564 -2.897
H 2.509 0.911 -1.091
H 1.447 -0.728 0.487
C 2.445 -0.842 2.926
S -0.767 0.154 -5.030
H 0.613 0.208 4.675
N -0.693 1.503 -0.582
C 0.698 0.717 1.898
C -0.446 -0.149 2.253
C -0.474 -0.595 -1.234